# Calculated reaction enthalpies from bond strengths (gas phase, 298.15 K, bond dissociation enthalpies in kcal/mol, machine-learned potential, ±0.5 kcal/mol)

OCC(O)CS + hydrogen peroxide (OO) → OCC(O)(O)CS + water (O); broken C-H in OCC(O)CS 94.0, O-O in hydrogen peroxide (OO) 50.1; formed C-O in OCC(O)(O)CS 101.3, H-O in water (O) 118.6; ΔH 144.1 - 219.9 = -75.8 kcal/mol